Enthalpies of homolysis, computed (gas phase, 298.15 K, some bonds left out, machine-learned potential, ±1.9 kJ/mol)

C=CCOC(=O)C(N)N:

| bond | radicals formed | enthalpy of homolysis (kJ/mol) |
| --- | --- | --- |
| C-H | [CH]=CCOC(=O)C(N)N + hydrogen atom ([H]) | 466.3 |
| C-H | C=[C]COC(=O)C(N)N + hydrogen atom ([H]) | 459.8 |
| N-H | C=CCOC(=O)C([NH])N + hydrogen atom ([H]) | 425.0 |
| C-C | vinyl radical ([CH]=C) + [CH2]OC(=O)C(N)N | 417.1 |
| C-O | C=CC[O] + NC(N)[C]=O | 415.7 |
| C-C | C=CCO[C]=O + N[CH]N | 356.1 |
| C-H | C=C[CH]OC(=O)C(N)N + hydrogen atom ([H]) | 349.3 |
| C-H | C=CCOC(=O)[C](N)N + hydrogen atom ([H]) | 315.1 |
| C-N | C=CCOC(=O)[CH]N + amino radical ([NH2]) | 290.4 |

COC(=O)C1C2CC21:

| bond | radicals formed | enthalpy of homolysis (kJ/mol) |
| --- | --- | --- |
| C-H | COC(=O)C1[C]2CC21 + hydrogen atom ([H]) | 479.9 |
| C-H | COC(=O)C1C2[CH]C21 + hydrogen atom ([H]) | 424.9 |
| C-O | methoxy radical (C[O]) + O=[C]C1C2CC12 | 420.9 |
| C-H | [CH2]OC(=O)C1C2CC21 + hydrogen atom ([H]) | 415.8 |
| C-H | COC(=O)[C]1C2CC12 + hydrogen atom ([H]) | 411.1 |
| C-C | CO[C]=O + [CH]1C2CC12 | 398.2 |
| C-O | methyl radical ([CH3]) + [O]C(=O)C1C2CC21 | 368.6 |

CCC1CCC(CC)C1:

| bond | radicals formed | enthalpy of homolysis (kJ/mol) |
| --- | --- | --- |
| C-H | [CH2]CC1CCC(CC)C1 + hydrogen atom ([H]) | 423.8 |
| C-H | C[CH]C1CCC(CC)C1 + hydrogen atom ([H]) | 412.7 |
| C-H | CCC1[CH]C(CC)CC1 + hydrogen atom ([H]) | 404.3 |
| C-H | CCC1[CH]CC(CC)C1 + hydrogen atom ([H]) | 403.3 |
| C-H | CC[C]1CCC(CC)C1 + hydrogen atom ([H]) | 396.9 |
| C-C | methyl radical ([CH3]) + [CH2]C1CCC(CC)C1 | 373.4 |
| C-C | ethyl radical ([CH2]C) + CCC1C[CH]CC1 | 356.0 |

CC=CCP(C)(C)=O:

| bond | radicals formed | enthalpy of homolysis (kJ/mol) |
| --- | --- | --- |
| C-H | CC=[C]CP(C)(C)=O + hydrogen atom ([H]) | 454.3 |
| C-H | C[C]=CCP(C)(C)=O + hydrogen atom ([H]) | 452.8 |
| C-H | [CH2]P(C)(=O)CC=CC + hydrogen atom ([H]) | 430.8 |
| C-C | [CH]=CC + [CH2]P(C)(C)=O | 426.4 |
| C-C | methyl radical ([CH3]) + [CH]=CCP(C)(C)=O | 425.8 |
| C-H | [CH2]C=CCP(C)(C)=O + hydrogen atom ([H]) | 363.6 |
| C-P | CC=CC[P](C)=O + methyl radical ([CH3]) | 360.4 |
| C-H | CC=C[CH]P(C)(C)=O + hydrogen atom ([H]) | 360.2 |
| C-P | [CH2]C=CC + C[P](C)=O | 297.7 |

CSCOC(=O)C(C)N:

| bond | radicals formed | enthalpy of homolysis (kJ/mol) |
| --- | --- | --- |
| C-H | [CH2]C(N)C(=O)OCSC + hydrogen atom ([H]) | 429.5 |
| N-H | CSCOC(=O)C(C)[NH] + hydrogen atom ([H]) | 424.7 |
| C-O | CSC[O] + CC(N)[C]=O | 404.9 |
| C-H | [CH2]SCOC(=O)C(C)N + hydrogen atom ([H]) | 402.3 |
| C-H | CS[CH]OC(=O)C(C)N + hydrogen atom ([H]) | 397.2 |
| C-C | CSCO[C]=O + C[CH]N | 362.3 |
| C-H | CSCOC(=O)[C](C)N + hydrogen atom ([H]) | 335.6 |
| C-N | C[CH]C(=O)OCSC + amino radical ([NH2]) | 335.6 |
| C-S | methyl radical ([CH3]) + CC(N)C(=O)OC[S] | 309.4 |
| C-S | C[S] + [CH2]OC(=O)C(C)N | 303.3 |
| C-C | CSCOC(=O)[CH]N + methyl radical ([CH3]) | 301.4 |

OCc1ccsc1:

| bond | radicals formed | enthalpy of homolysis (kJ/mol) |
| --- | --- | --- |
| C-H | OCc1[c]scc1 + hydrogen atom ([H]) | 493.4 |
| C-H | OCc1c[c]sc1 + hydrogen atom ([H]) | 492.0 |
| C-H | OCc1[c]csc1 + hydrogen atom ([H]) | 485.3 |
| O-H | [O]Cc1ccsc1 + hydrogen atom ([H]) | 441.0 |
| C-C | [CH2]O + [c]1ccsc1 | 426.7 |
| C-H | O[CH]c1ccsc1 + hydrogen atom ([H]) | 353.1 |
| C-O | hydroxyl radical ([OH]) + [CH2]c1ccsc1 | 342.7 |

CSc1cc(F)no1:

| bond | radicals formed | enthalpy of homolysis (kJ/mol) |
| --- | --- | --- |
| C-F | CSc1c[c]no1 + fluorine atom ([F]) | 532.0 |
| C-H | CSc1[c]c(F)no1 + hydrogen atom ([H]) | 515.3 |
| C-H | [CH2]Sc1cc(F)no1 + hydrogen atom ([H]) | 401.6 |
| C-S | C[S] + Fc1c[c]on1 | 389.2 |
| C-S | methyl radical ([CH3]) + Fc1cc([S])on1 | 280.7 |

C=CNC(Cl)C=C:

| bond | radicals formed | enthalpy of homolysis (kJ/mol) |
| --- | --- | --- |
| C-H | [CH]=CNC(Cl)C=C + hydrogen atom ([H]) | 475.2 |
| C-H | [CH]=CC(Cl)NC=C + hydrogen atom ([H]) | 468.9 |
| C-H | C=[C]C(Cl)NC=C + hydrogen atom ([H]) | 455.0 |
| C-H | C=[C]NC(Cl)C=C + hydrogen atom ([H]) | 453.1 |
| C-N | vinyl radical ([CH]=C) + C=CC([NH])Cl | 427.8 |
| C-C | C=CN[CH]Cl + vinyl radical ([CH]=C) | 399.2 |
| N-H | C=C[N]C(Cl)C=C + hydrogen atom ([H]) | 366.0 |
| C-H | C=CN[C](Cl)C=C + hydrogen atom ([H]) | 348.3 |
| C-Cl | C=C[CH]NC=C + chlorine atom ([Cl]) | 272.8 |
| C-N | C=C[NH] + C=C[CH]Cl | 247.7 |